Bond dissociation enthalpies (computed, isolated molecules, 298.15 K, machine-learned potential, ±2 kJ/mol)

CC(C)c1cccc(C(C)(C)C)c1C(N)=O:

| bond | radicals formed | bond dissociation enthalpy (kJ/mol) |
| --- | --- | --- |
| N-H | CC(C)c1cccc(C(C)(C)C)c1C([NH])=O + hydrogen atom, [H] | 469.6 |
| C-H | CC(C)c1c[c]cc(C(C)(C)C)c1C(N)=O + hydrogen atom, [H] | 469.4 |
| C-H | CC(C)c1[c]ccc(C(C)(C)C)c1C(N)=O + hydrogen atom, [H] | 468.7 |
| C-H | CC(C)c1cc[c]c(C(C)(C)C)c1C(N)=O + hydrogen atom, [H] | 461.3 |
| C-H | [CH2]C(C)c1cccc(C(C)(C)C)c1C(N)=O + hydrogen atom, [H] | 426.0 |
| C-H | [CH2]C(C)(C)c1cccc(C(C)C)c1C(N)=O + hydrogen atom, [H] | 418.8 |
| C-C | isopropyl radical, C[CH]C + CC(C)(C)c1ccc[c]c1C(N)=O | 411.2 |
| C-N | CC(C)c1cccc(C(C)(C)C)c1[C]=O + amino radical, [NH2] | 399.6 |
| C-C | CC(C)c1ccc[c]c1C(N)=O + tert-butyl radical, C[C](C)C | 384.8 |
| C-C | CC(C)c1[c]c(C(C)(C)C)ccc1 + N[C]=O | 382.5 |
| C-H | C[C](C)c1cccc(C(C)(C)C)c1C(N)=O + hydrogen atom, [H] | 376.4 |
| C-C | methyl radical, [CH3] + C[CH]c1cccc(C(C)(C)C)c1C(N)=O | 320.9 |
| C-C | C[C](C)c1cccc(C(C)C)c1C(N)=O + methyl radical, [CH3] | 311.4 |

CC(C)c1cccc(C2CC2)c1C1CC1:

| bond | radicals formed | bond dissociation enthalpy (kJ/mol) |
| --- | --- | --- |
| C-H | CC(C)c1c[c]cc(C2CC2)c1C1CC1 + hydrogen atom, [H] | 469.8 |
| C-H | CC(C)c1[c]ccc(C2CC2)c1C1CC1 + hydrogen atom, [H] | 466.2 |
| C-H | CC(C)c1cc[c]c(C2CC2)c1C1CC1 + hydrogen atom, [H] | 465.7 |
| C-C | CC(C)c1ccc[c]c1C1CC1 + [CH]1CC1 | 456.5 |
| C-H | CC(C)c1cccc(C2CC2)c1C1[CH]C1 + hydrogen atom, [H] | 454.4 |
| C-H | CC(C)c1cccc(C2[CH]C2)c1C1CC1 + hydrogen atom, [H] | 451.3 |
| C-C | CC(C)c1[c]c(C2CC2)ccc1 + [CH]1CC1 | 449.1 |
| C-H | [CH2]C(C)c1cccc(C2CC2)c1C1CC1 + hydrogen atom, [H] | 423.8 |
| C-C | isopropyl radical, C[CH]C + [c]1cccc(C2CC2)c1C1CC1 | 404.9 |
| C-H | CC(C)c1cccc([C]2CC2)c1C1CC1 + hydrogen atom, [H] | 404.0 |
| C-H | CC(C)c1cccc(C2CC2)c1[C]1CC1 + hydrogen atom, [H] | 397.7 |
| C-H | C[C](C)c1cccc(C2CC2)c1C1CC1 + hydrogen atom, [H] | 373.9 |
| C-C | methyl radical, [CH3] + C[CH]c1cccc(C2CC2)c1C1CC1 | 316.9 |

CC(C)c1cccc(O)c1N(C)C:

| bond | radicals formed | bond dissociation enthalpy (kJ/mol) |
| --- | --- | --- |
| C-H | CC(C)c1cc[c]c(O)c1N(C)C + hydrogen atom, [H] | 480.3 |
| C-H | CC(C)c1c[c]cc(O)c1N(C)C + hydrogen atom, [H] | 470.3 |
| C-O | CC(C)c1ccc[c]c1N(C)C + hydroxyl radical, [OH] | 469.7 |
| C-H | CC(C)c1[c]ccc(O)c1N(C)C + hydrogen atom, [H] | 469.3 |
| C-H | [CH2]C(C)c1cccc(O)c1N(C)C + hydrogen atom, [H] | 425.0 |
| C-C | isopropyl radical, C[CH]C + CN(C)c1[c]cccc1O | 410.2 |
| C-H | C[C](C)c1cccc(O)c1N(C)C + hydrogen atom, [H] | 398.9 |
| C-N | CC(C)c1[c]c(O)ccc1 + C[N]C | 392.5 |
| C-H | [CH2]N(C)c1c(O)cccc1C(C)C + hydrogen atom, [H] | 383.5 |
| O-H | CC(C)c1cccc([O])c1N(C)C + hydrogen atom, [H] | 372.1 |
| C-C | methyl radical, [CH3] + C[CH]c1cccc(O)c1N(C)C | 319.8 |
| C-N | C[N]c1c(O)cccc1C(C)C + methyl radical, [CH3] | 283.1 |

CC(C)c1cccc(S(C)(=O)=O)c1F:

| bond | radicals formed | bond dissociation enthalpy (kJ/mol) |
| --- | --- | --- |
| C-F | CC(C)c1[c]c(S(C)(=O)=O)ccc1 + fluorine atom, [F] | 518.0 |
| C-H | CC(C)c1cc[c]c(S(C)(=O)=O)c1F + hydrogen atom, [H] | 484.0 |
| C-H | CC(C)c1c[c]cc(S(C)(=O)=O)c1F + hydrogen atom, [H] | 475.8 |
| C-H | CC(C)c1[c]ccc(S(C)(=O)=O)c1F + hydrogen atom, [H] | 470.4 |
| C-H | [CH2]S(=O)(=O)c1cccc(C(C)C)c1F + hydrogen atom, [H] | 436.8 |
| C-C | isopropyl radical, C[CH]C + CS(=O)(=O)c1ccc[c]c1F | 434.0 |
| C-H | [CH2]C(C)c1cccc(S(C)(=O)=O)c1F + hydrogen atom, [H] | 424.6 |
| C-H | C[C](C)c1cccc(S(C)(=O)=O)c1F + hydrogen atom, [H] | 371.3 |
| C-S | CC(C)c1ccc[c]c1F + C[S](=O)=O | 344.5 |
| C-C | methyl radical, [CH3] + C[CH]c1cccc(S(C)(=O)=O)c1F | 320.3 |
| C-S | CC(C)c1cccc([S](=O)=O)c1F + methyl radical, [CH3] | 305.9 |

CCc1c(-c2ccccc2)cccc1C(C)C:

| bond | radicals formed | bond dissociation enthalpy (kJ/mol) |
| --- | --- | --- |
| C-C | CCc1[c]cccc1C(C)C + phenyl radical, [c]1ccccc1 | 481.6 |
| C-H | CCc1c(-c2ccccc2)[c]ccc1C(C)C + hydrogen atom, [H] | 472.9 |
| C-H | CCc1c(-c2cc[c]cc2)cccc1C(C)C + hydrogen atom, [H] | 472.0 |
| C-H | CCc1c(-c2ccccc2)c[c]cc1C(C)C + hydrogen atom, [H] | 470.7 |
| C-H | CCc1c(-c2c[c]ccc2)cccc1C(C)C + hydrogen atom, [H] | 470.3 |
| C-H | CCc1c(-c2[c]cccc2)cccc1C(C)C + hydrogen atom, [H] | 470.3 |
| C-H | CCc1c(C(C)C)[c]ccc1-c1ccccc1 + hydrogen atom, [H] | 466.0 |
| C-H | [CH2]C(C)c1cccc(-c2ccccc2)c1CC + hydrogen atom, [H] | 423.0 |
| C-H | [CH2]Cc1c(-c2ccccc2)cccc1C(C)C + hydrogen atom, [H] | 421.3 |
| C-C | CCc1[c]cccc1-c1ccccc1 + isopropyl radical, C[CH]C | 410.6 |
| C-C | ethyl radical, [CH2]C + CC(C)c1[c]c(-c2ccccc2)ccc1 | 407.7 |
| C-H | CCc1c([C](C)C)cccc1-c1ccccc1 + hydrogen atom, [H] | 382.4 |
| C-H | C[CH]c1c(-c2ccccc2)cccc1C(C)C + hydrogen atom, [H] | 378.1 |
| C-C | methyl radical, [CH3] + [CH2]c1c(-c2ccccc2)cccc1C(C)C | 320.5 |
| C-C | C[CH]c1cccc(-c2ccccc2)c1CC + methyl radical, [CH3] | 317.0 |

CCc1c(C#N)cccc1OC(C)=O:

| bond | radicals formed | bond dissociation enthalpy (kJ/mol) |
| --- | --- | --- |
| C-C | CCc1[c]cccc1OC(C)=O + [C]#N | 561.0 |
| C-H | CCc1c(C#N)[c]ccc1OC(C)=O + hydrogen atom, [H] | 480.4 |
| C-H | CCc1c(OC(C)=O)[c]ccc1C#N + hydrogen atom, [H] | 479.8 |
| C-H | CCc1c(C#N)c[c]cc1OC(C)=O + hydrogen atom, [H] | 476.5 |
| C-C | ethyl radical, [CH2]C + CC(=O)Oc1[c]c(C#N)ccc1 | 445.9 |
| C-H | [CH2]Cc1c(C#N)cccc1OC(C)=O + hydrogen atom, [H] | 429.2 |
| C-O | CCc1[c]cccc1C#N + CC([O])=O | 419.6 |
| C-H | [CH2]C(=O)Oc1cccc(C#N)c1CC + hydrogen atom, [H] | 413.2 |
| C-C | CCc1c(C#N)cccc1O[C]=O + methyl radical, [CH3] | 394.6 |
| C-H | C[CH]c1c(C#N)cccc1OC(C)=O + hydrogen atom, [H] | 375.1 |
| C-C | methyl radical, [CH3] + [CH2]c1c(C#N)cccc1OC(C)=O | 327.6 |
| C-O | CCc1c([O])cccc1C#N + acetyl radical, C[C]=O | 320.0 |